Conformers, computed (gas phase, atoms numbered as in the SMILES, hydrogens last, ±0.4 kJ/mol)

COCSSCSC

conformer: shape, relative energy (kJ/mol)
1: C1-O2-C3-S4 68°; O2-C3-S4-S5 69°; C3-S4-S5-C6 -79°; S4-S5-C6-S7 -57°; S5-C6-S7-C8 -63°, 0.00
2: C1-O2-C3-S4 -70°; O2-C3-S4-S5 -70°; C3-S4-S5-C6 84°; S4-S5-C6-S7 -170°; S5-C6-S7-C8 75°, 1.65
3: C1-O2-C3-S4 70°; O2-C3-S4-S5 75°; C3-S4-S5-C6 -105°; S4-S5-C6-S7 61°; S5-C6-S7-C8 60°, 2.19
4: C1-O2-C3-S4 -177°; O2-C3-S4-S5 71°; C3-S4-S5-C6 -85°; S4-S5-C6-S7 162°; S5-C6-S7-C8 -74°, 7.93
5: C1-O2-C3-S4 176°; O2-C3-S4-S5 -71°; C3-S4-S5-C6 85°; S4-S5-C6-S7 169°; S5-C6-S7-C8 -74°, 8.39

COCSSC[N+](=O)[O-]

1: C1-O2-C3-S4 -74°; O2-C3-S4-S5 -71°; C3-S4-S5-C6 91°; S4-S5-C6-N7 -83°; S5-C6-N7-O8 -54°, 0.00
2: C1-O2-C3-S4 -71°; O2-C3-S4-S5 -71°; C3-S4-S5-C6 80°; S4-S5-C6-N7 67°; S5-C6-N7-O8 -107°, 0.18
3: C1-O2-C3-S4 -71°; O2-C3-S4-S5 99°; C3-S4-S5-C6 90°; S4-S5-C6-N7 -78°; S5-C6-N7-O8 94°, 4.44
4: C1-O2-C3-S4 70°; O2-C3-S4-S5 68°; C3-S4-S5-C6 93°; S4-S5-C6-N7 -83°; S5-C6-N7-O8 -90°, 4.87
5: C1-O2-C3-S4 -80°; O2-C3-S4-S5 161°; C3-S4-S5-C6 -92°; S4-S5-C6-N7 75°; S5-C6-N7-O8 -101°, 8.70

COCSSCc1ccc(C#N)cc1

1: C1-O2-C3-S4 75°; O2-C3-S4-S5 81°; C3-S4-S5-C6 -80°; S4-S5-C6-C7 -54°; S5-C6-C7-C8 -63°, 0.00
2: C1-O2-C3-S4 72°; O2-C3-S4-S5 86°; C3-S4-S5-C6 -98°; S4-S5-C6-C7 65°; S5-C6-C7-C8 63°, 0.69
3: C1-O2-C3-S4 -70°; O2-C3-S4-S5 98°; C3-S4-S5-C6 91°; S4-S5-C6-C7 -64°; S5-C6-C7-C8 100°, 0.74
4: C1-O2-C3-S4 68°; O2-C3-S4-S5 66°; C3-S4-S5-C6 93°; S4-S5-C6-C7 -62°; S5-C6-C7-C8 -73°, 0.90
5: C1-O2-C3-S4 -71°; O2-C3-S4-S5 -70°; C3-S4-S5-C6 84°; S4-S5-C6-C7 -179°; S5-C6-C7-C8 -88°, 2.51

COCSSCc1ccc(OC)cc1

1: C1-O2-C3-S4 -71°; O2-C3-S4-S5 99°; C3-S4-S5-C6 88°; S4-S5-C6-C7 -62°; S5-C6-C7-C8 -75°, 0.00
2: C1-O2-C3-S4 -70°; O2-C3-S4-S5 99°; C3-S4-S5-C6 88°; S4-S5-C6-C7 -62°; S5-C6-C7-C8 100°, 0.86
3: C1-O2-C3-S4 68°; O2-C3-S4-S5 67°; C3-S4-S5-C6 91°; S4-S5-C6-C7 -61°; S5-C6-C7-C8 103°, 1.51
4: C1-O2-C3-S4 68°; O2-C3-S4-S5 69°; C3-S4-S5-C6 90°; S4-S5-C6-C7 -61°; S5-C6-C7-C8 -74°, 1.72
5: C1-O2-C3-S4 70°; O2-C3-S4-S5 70°; C3-S4-S5-C6 -84°; S4-S5-C6-C7 -179°; S5-C6-C7-C8 -89°, 3.51